Calculated enthalpies of homolysis (isolated molecules, 298.15 K, some bonds left out, ±2 kJ/mol)

COC1CC1OC(C)=O

{"bond": "C-O", "radicals_formed": "C[O] + CC(=O)OC1[CH]C1", "enthalpy_of_homolysis_kj_per_mol": 397}
{"bond": "C-O", "radicals_formed": "COC1[CH]C1 + CC([O])=O", "enthalpy_of_homolysis_kj_per_mol": 404}
{"bond": "C-C", "radicals_formed": "COC1CC1O[C]=O + [CH3]", "enthalpy_of_homolysis_kj_per_mol": 397}
{"bond": "C-H", "radicals_formed": "[CH2]OC1CC1OC(C)=O + [H]", "enthalpy_of_homolysis_kj_per_mol": 406}
{"bond": "C-H", "radicals_formed": "CO[C]1CC1OC(C)=O + [H]", "enthalpy_of_homolysis_kj_per_mol": 431}
{"bond": "C-H", "radicals_formed": "COC1[CH]C1OC(C)=O + [H]", "enthalpy_of_homolysis_kj_per_mol": 461}
{"bond": "C-H", "radicals_formed": "COC1C[C]1OC(C)=O + [H]", "enthalpy_of_homolysis_kj_per_mol": 451}
{"bond": "C-H", "radicals_formed": "[CH2]C(=O)OC1CC1OC + [H]", "enthalpy_of_homolysis_kj_per_mol": 412}

COCC1CC1

{"bond": "C-O", "radicals_formed": "[CH3] + [O]CC1CC1", "enthalpy_of_homolysis_kj_per_mol": 347}
{"bond": "C-O", "radicals_formed": "C[O] + [CH2]C1CC1", "enthalpy_of_homolysis_kj_per_mol": 347}
{"bond": "C-C", "radicals_formed": "[CH2]OC + [CH]1CC1", "enthalpy_of_homolysis_kj_per_mol": 399}
{"bond": "C-H", "radicals_formed": "[CH2]OCC1CC1 + [H]", "enthalpy_of_homolysis_kj_per_mol": 402}
{"bond": "C-H", "radicals_formed": "CO[CH]C1CC1 + [H]", "enthalpy_of_homolysis_kj_per_mol": 391}
{"bond": "C-H", "radicals_formed": "COC[C]1CC1 + [H]", "enthalpy_of_homolysis_kj_per_mol": 448}
{"bond": "C-H", "radicals_formed": "COCC1[CH]C1 + [H]", "enthalpy_of_homolysis_kj_per_mol": 455}

COCC1CC1B(O)O

{"bond": "C-O", "radicals_formed": "[CH3] + [O]CC1CC1B(O)O", "enthalpy_of_homolysis_kj_per_mol": 353}
{"bond": "C-O", "radicals_formed": "C[O] + [CH2]C1CC1B(O)O", "enthalpy_of_homolysis_kj_per_mol": 350}
{"bond": "C-C", "radicals_formed": "[CH2]OC + OB(O)C1[CH]C1", "enthalpy_of_homolysis_kj_per_mol": 403}
{"bond": "C-B", "radicals_formed": "COCC1[CH]C1 + O[B]O", "enthalpy_of_homolysis_kj_per_mol": 484}
{"bond": "B-O", "radicals_formed": "COCC1CC1[B]O + [OH]", "enthalpy_of_homolysis_kj_per_mol": 626}
{"bond": "C-H", "radicals_formed": "[CH2]OCC1CC1B(O)O + [H]", "enthalpy_of_homolysis_kj_per_mol": 406}
{"bond": "C-H", "radicals_formed": "CO[CH]C1CC1B(O)O + [H]", "enthalpy_of_homolysis_kj_per_mol": 389}
{"bond": "C-H", "radicals_formed": "COC[C]1CC1B(O)O + [H]", "enthalpy_of_homolysis_kj_per_mol": 442}
{"bond": "C-H", "radicals_formed": "COCC1[CH]C1B(O)O + [H]", "enthalpy_of_homolysis_kj_per_mol": 454}
{"bond": "C-H", "radicals_formed": "COCC1C[C]1B(O)O + [H]", "enthalpy_of_homolysis_kj_per_mol": 422}
{"bond": "O-H", "radicals_formed": "COCC1CC1B([O])O + [H]", "enthalpy_of_homolysis_kj_per_mol": 479}

COCC1CC1C(=O)O

{"bond": "C-O", "radicals_formed": "[CH3] + [O]CC1CC1C(=O)O", "enthalpy_of_homolysis_kj_per_mol": 349}
{"bond": "C-O", "radicals_formed": "C[O] + [CH2]C1CC1C(=O)O", "enthalpy_of_homolysis_kj_per_mol": 347}
{"bond": "C-C", "radicals_formed": "[CH2]OC + O=C(O)C1[CH]C1", "enthalpy_of_homolysis_kj_per_mol": 404}
{"bond": "C-C", "radicals_formed": "COCC1[CH]C1 + O=[C]O", "enthalpy_of_homolysis_kj_per_mol": 437}
{"bond": "C-O", "radicals_formed": "COCC1CC1[C]=O + [OH]", "enthalpy_of_homolysis_kj_per_mol": 458}
{"bond": "C-H", "radicals_formed": "[CH2]OCC1CC1C(=O)O + [H]", "enthalpy_of_homolysis_kj_per_mol": 404}
{"bond": "C-H", "radicals_formed": "CO[CH]C1CC1C(=O)O + [H]", "enthalpy_of_homolysis_kj_per_mol": 387}
{"bond": "C-H", "radicals_formed": "COC[C]1CC1C(=O)O + [H]", "enthalpy_of_homolysis_kj_per_mol": 450}
{"bond": "C-H", "radicals_formed": "COCC1[CH]C1C(=O)O + [H]", "enthalpy_of_homolysis_kj_per_mol": 461}
{"bond": "C-H", "radicals_formed": "COCC1C[C]1C(=O)O + [H]", "enthalpy_of_homolysis_kj_per_mol": 452}
{"bond": "O-H", "radicals_formed": "COCC1CC1C([O])=O + [H]", "enthalpy_of_homolysis_kj_per_mol": 458}

COCC1CC1CC#N

{"bond": "C-O", "radicals_formed": "[CH3] + N#CCC1CC1C[O]", "enthalpy_of_homolysis_kj_per_mol": 348}
{"bond": "C-O", "radicals_formed": "C[O] + [CH2]C1CC1CC#N", "enthalpy_of_homolysis_kj_per_mol": 348}
{"bond": "C-C", "radicals_formed": "[CH2]OC + N#CCC1[CH]C1", "enthalpy_of_homolysis_kj_per_mol": 402}
{"bond": "C-C", "radicals_formed": "COCC1[CH]C1 + [CH2]C#N", "enthalpy_of_homolysis_kj_per_mol": 388}
{"bond": "C-C", "radicals_formed": "[CH2]C1CC1COC + [C]#N", "enthalpy_of_homolysis_kj_per_mol": 495}
{"bond": "C-H", "radicals_formed": "[CH2]OCC1CC1CC#N + [H]", "enthalpy_of_homolysis_kj_per_mol": 403}
{"bond": "C-H", "radicals_formed": "CO[CH]C1CC1CC#N + [H]", "enthalpy_of_homolysis_kj_per_mol": 390}
{"bond": "C-H", "radicals_formed": "COC[C]1CC1CC#N + [H]", "enthalpy_of_homolysis_kj_per_mol": 450}
{"bond": "C-H", "radicals_formed": "COCC1[CH]C1CC#N + [H]", "enthalpy_of_homolysis_kj_per_mol": 457}
{"bond": "C-H", "radicals_formed": "COCC1C[C]1CC#N + [H]", "enthalpy_of_homolysis_kj_per_mol": 446}
{"bond": "C-H", "radicals_formed": "COCC1CC1[CH]C#N + [H]", "enthalpy_of_homolysis_kj_per_mol": 373}

COCC1CC1c1ccc(OC)cc1

{"bond": "C-O", "radicals_formed": "[CH3] + COc1ccc(C2CC2C[O])cc1", "enthalpy_of_homolysis_kj_per_mol": 350}
{"bond": "C-O", "radicals_formed": "C[O] + [CH2]C1CC1c1ccc(OC)cc1", "enthalpy_of_homolysis_kj_per_mol": 345}
{"bond": "C-C", "radicals_formed": "[CH2]OC + COc1ccc(C2[CH]C2)cc1", "enthalpy_of_homolysis_kj_per_mol": 398}
{"bond": "C-C", "radicals_formed": "COCC1[CH]C1 + COc1cc[c]cc1", "enthalpy_of_homolysis_kj_per_mol": 475}
{"bond": "C-O", "radicals_formed": "COCC1CC1c1cc[c]cc1 + C[O]", "enthalpy_of_homolysis_kj_per_mol": 425}
{"bond": "C-O", "radicals_formed": "COCC1CC1c1ccc([O])cc1 + [CH3]", "enthalpy_of_homolysis_kj_per_mol": 262}
{"bond": "C-H", "radicals_formed": "[CH2]OCC1CC1c1ccc(OC)cc1 + [H]", "enthalpy_of_homolysis_kj_per_mol": 402}
{"bond": "C-H", "radicals_formed": "CO[CH]C1CC1c1ccc(OC)cc1 + [H]", "enthalpy_of_homolysis_kj_per_mol": 388}
{"bond": "C-H", "radicals_formed": "COC[C]1CC1c1ccc(OC)cc1 + [H]", "enthalpy_of_homolysis_kj_per_mol": 449}
{"bond": "C-H", "radicals_formed": "COCC1[CH]C1c1ccc(OC)cc1 + [H]", "enthalpy_of_homolysis_kj_per_mol": 456}
{"bond": "C-H", "radicals_formed": "COCC1C[C]1c1ccc(OC)cc1 + [H]", "enthalpy_of_homolysis_kj_per_mol": 405}
{"bond": "C-H", "radicals_formed": "COCC1CC1c1[c]cc(OC)cc1 + [H]", "enthalpy_of_homolysis_kj_per_mol": 469}
{"bond": "C-H", "radicals_formed": "COCC1CC1c1c[c]c(OC)cc1 + [H]", "enthalpy_of_homolysis_kj_per_mol": 470}
{"bond": "C-H", "radicals_formed": "[CH2]Oc1ccc(C2CC2COC)cc1 + [H]", "enthalpy_of_homolysis_kj_per_mol": 407}

COc1ccc(C2CC2OC)cc1

{"bond": "C-O", "radicals_formed": "[CH3] + COC1CC1c1ccc([O])cc1", "enthalpy_of_homolysis_kj_per_mol": 259}
{"bond": "C-O", "radicals_formed": "C[O] + COC1CC1c1cc[c]cc1", "enthalpy_of_homolysis_kj_per_mol": 425}
{"bond": "C-C", "radicals_formed": "COc1cc[c]cc1 + COC1[CH]C1", "enthalpy_of_homolysis_kj_per_mol": 474}
{"bond": "C-O", "radicals_formed": "COc1ccc(C2[CH]C2)cc1 + C[O]", "enthalpy_of_homolysis_kj_per_mol": 392}
{"bond": "C-H", "radicals_formed": "[CH2]Oc1ccc(C2CC2OC)cc1 + [H]", "enthalpy_of_homolysis_kj_per_mol": 407}
{"bond": "C-H", "radicals_formed": "COc1[c]cc(C2CC2OC)cc1 + [H]", "enthalpy_of_homolysis_kj_per_mol": 470}
{"bond": "C-H", "radicals_formed": "COc1c[c]c(C2CC2OC)cc1 + [H]", "enthalpy_of_homolysis_kj_per_mol": 467}
{"bond": "C-H", "radicals_formed": "COc1ccc([C]2CC2OC)cc1 + [H]", "enthalpy_of_homolysis_kj_per_mol": 408}
{"bond": "C-H", "radicals_formed": "COc1ccc(C2[CH]C2OC)cc1 + [H]", "enthalpy_of_homolysis_kj_per_mol": 453}
{"bond": "C-H", "radicals_formed": "CO[C]1CC1c1ccc(OC)cc1 + [H]", "enthalpy_of_homolysis_kj_per_mol": 426}
{"bond": "C-H", "radicals_formed": "[CH2]OC1CC1c1ccc(OC)cc1 + [H]", "enthalpy_of_homolysis_kj_per_mol": 406}

COc1ccc(C2CC2S(C)=O)cc1

{"bond": "C-O", "radicals_formed": "[CH3] + CS(=O)C1CC1c1ccc([O])cc1", "enthalpy_of_homolysis_kj_per_mol": 263}
{"bond": "C-O", "radicals_formed": "C[O] + CS(=O)C1CC1c1cc[c]cc1", "enthalpy_of_homolysis_kj_per_mol": 428}
{"bond": "C-C", "radicals_formed": "COc1cc[c]cc1 + CS(=O)C1[CH]C1", "enthalpy_of_homolysis_kj_per_mol": 476}
{"bond": "C-S", "radicals_formed": "COc1ccc(C2[CH]C2)cc1 + C[S]=O", "enthalpy_of_homolysis_kj_per_mol": 268}
{"bond": "C-S", "radicals_formed": "COc1ccc(C2CC2[S]=O)cc1 + [CH3]", "enthalpy_of_homolysis_kj_per_mol": 228}
{"bond": "C-H", "radicals_formed": "[CH2]Oc1ccc(C2CC2S(C)=O)cc1 + [H]", "enthalpy_of_homolysis_kj_per_mol": 411}
{"bond": "C-H", "radicals_formed": "COc1[c]cc(C2CC2S(C)=O)cc1 + [H]", "enthalpy_of_homolysis_kj_per_mol": 473}
{"bond": "C-H", "radicals_formed": "COc1c[c]c(C2CC2S(C)=O)cc1 + [H]", "enthalpy_of_homolysis_kj_per_mol": 473}
{"bond": "C-H", "radicals_formed": "COc1ccc([C]2CC2S(C)=O)cc1 + [H]", "enthalpy_of_homolysis_kj_per_mol": 406}
{"bond": "C-H", "radicals_formed": "COc1ccc(C2[CH]C2S(C)=O)cc1 + [H]", "enthalpy_of_homolysis_kj_per_mol": 456}
{"bond": "C-H", "radicals_formed": "COc1ccc(C2C[C]2S(C)=O)cc1 + [H]", "enthalpy_of_homolysis_kj_per_mol": 446}
{"bond": "C-H", "radicals_formed": "[CH2]S(=O)C1CC1c1ccc(OC)cc1 + [H]", "enthalpy_of_homolysis_kj_per_mol": 429}